Calculated geometry (gas phase, Å, at the energy minimum)

32
C8H12BN5O6
H 2.227 0.301 -3.587
H 1.560 -2.802 1.567
H 3.064 0.708 3.198
N -2.980 0.108 0.524
O 1.474 1.170 0.183
N -3.057 3.100 -1.454
C 1.071 -1.867 1.291
H -2.147 2.980 -1.859
C -0.997 -0.990 0.122
H -3.605 3.919 -1.638
H -0.780 -2.900 0.949
H 2.286 1.058 0.690
H 2.639 -1.216 -2.770
O 0.640 -1.205 2.469
C -0.629 0.022 -0.777
O 0.642 -0.657 -2.653
H 1.787 -1.255 0.750
O 0.954 0.329 4.228
H 0.082 0.017 4.477
O 2.637 0.092 2.599
N -2.173 -0.925 0.745
C 0.678 -0.007 -1.486
N -1.431 1.041 -1.018
C -3.531 2.200 -0.563
C 1.883 -0.707 -3.364
C -2.585 1.037 -0.337
H 0.204 -2.641 -0.499
C -0.145 -2.184 0.430
B 1.403 -0.269 3.090
H 1.672 -1.256 -4.274
O -4.596 2.287 0.005
N 1.754 0.512 -1.036
SMILES: CO/C(=N/O)c1nc(C(N)=O)nnc1CCOB(O)O

32
C8H12BN5O6
N 1.852 0.852 0.484
C -0.403 0.579 0.074
H -4.350 -1.736 1.240
H -2.315 1.415 0.416
O -0.954 2.131 -2.544
H 1.120 2.787 -1.244
C -1.675 1.190 -0.440
C -1.439 -1.699 0.681
H -0.118 -3.422 2.246
O 0.459 2.558 -4.324
H 1.351 2.827 -4.542
H -0.876 -4.787 1.391
H -0.878 3.177 -0.750
H 5.148 -0.311 1.584
C 3.216 -0.910 1.444
N 4.237 -0.047 1.261
H -1.897 -3.668 2.322
H -2.214 0.446 -1.026
C -1.003 -3.759 1.709
O -3.543 -2.229 1.074
O -1.149 -2.994 0.500
C 1.884 -0.390 0.938
H 4.068 0.853 0.851
B 0.260 2.598 -2.975
C -1.489 2.442 -1.275
N -2.600 -1.221 0.936
N 0.846 -1.228 0.994
O 1.243 3.078 -2.158
H -2.472 2.885 -1.440
C -0.309 -0.745 0.578
N 0.690 1.330 0.040
O 3.309 -2.003 1.957
SMILES: CO/C(=N\O)c1nc(C(N)=O)nnc1CCOB(O)O

25
C8H13NO2S
H -2.507 0.280 0.215
H 1.227 -1.580 -1.947
C -1.063 -0.059 2.559
C -1.429 0.333 0.125
C 0.636 -1.070 -2.702
H -2.158 -0.062 2.602
H 0.899 -1.420 -3.697
C -0.628 -0.431 1.134
H 1.479 -0.707 1.701
O 0.190 1.318 -3.634
H 0.866 2.264 -1.116
S 1.043 0.649 -2.693
C 0.577 1.209 -1.042
H -0.900 -1.849 3.535
C -0.899 1.080 -0.845
C 1.392 0.510 -0.001
H -0.734 0.960 2.765
H 2.465 0.631 -0.065
H -0.853 -1.500 1.015
O 2.468 0.773 -2.805
C 0.846 -0.234 0.962
N -0.438 -0.950 3.531
H -1.531 1.616 -1.539
H -0.429 -1.186 -2.524
H -0.521 -0.574 4.465
SMILES: CS(=O)(=O)[C@H]1C=C[C@H](CN)C=C1

46
C13H23BN4O5
H 2.140 -1.026 -3.258
C -1.224 1.429 3.221
H -2.829 -0.721 2.418
C -2.403 -0.296 -3.327
H 0.498 -2.166 1.430
C 2.632 0.784 0.268
C -0.945 -1.595 2.944
H -0.934 -1.185 3.956
O -0.106 -2.292 -5.089
H -2.127 1.327 3.822
N 1.420 -0.240 -1.624
H -0.391 0.987 3.764
N 1.408 0.322 -0.370
H -1.443 -2.563 3.021
H -1.857 -1.169 1.036
N -0.701 -0.139 -0.816
H 1.075 -0.906 2.519
C -1.423 0.747 1.880
O 1.841 -1.499 -4.048
H -1.056 -2.347 -4.976
H 4.513 -0.024 0.916
C 0.145 0.373 0.067
H -3.395 1.538 1.619
H 2.489 2.773 -0.568
O -0.104 0.902 1.254
H 3.907 -0.724 -0.591
H 4.106 2.327 -0.006
H -4.127 2.150 -3.243
H 3.183 -1.192 0.953
O -1.689 -1.360 -3.001
C 0.485 -1.819 2.465
H 3.475 1.650 -1.513
C -2.462 1.493 1.057
C 3.210 1.960 -0.504
H 2.316 1.113 1.258
N -0.300 -1.072 -2.992
H -2.640 0.993 0.108
C -1.807 -0.725 2.030
H -1.019 2.488 3.074
C 3.619 -0.364 0.395
H 0.980 -2.574 3.075
B 0.498 -1.637 -4.067
O -3.868 1.628 -4.007
C -3.104 0.633 -3.605
H -2.123 2.511 0.869
C 0.138 -0.494 -1.816
SMILES: CCCC(C)(C)Oc1nc(N(OC#CO)B(O)O)nn1C(C)C

21
C6H11NO3
H 2.610 -0.820 0.369
C 0.776 0.626 -1.062
O 1.601 0.827 1.144
C -1.871 -0.971 -0.326
C -3.172 -0.828 0.424
H -3.033 -0.695 1.495
H -3.776 -1.713 0.243
H 0.639 -1.552 -0.893
O -1.829 -1.310 -1.496
C 1.493 1.548 -0.070
N -0.744 -0.701 0.384
H 1.430 0.456 -1.915
C 1.637 -0.556 0.787
H 0.954 2.463 0.171
H 1.449 -1.141 1.683
H 3.223 2.388 0.041
H -0.828 -0.266 1.287
H -0.163 1.036 -1.422
C 0.552 -0.668 -0.267
O 2.759 1.846 -0.601
H -3.709 0.030 0.024
SMILES: CC(=O)N[C@@H]1CO[C@@H](O)C1

20
C5H10O4S
O -2.134 2.729 0.418
C 0.304 -0.900 1.095
H -0.972 -1.361 -1.802
C 0.916 -0.498 -1.176
O -0.603 1.002 -0.124
H 0.862 0.166 -2.035
H -0.209 -0.542 1.982
O -0.446 2.012 2.092
C -0.509 -1.902 0.258
H -0.315 -2.926 0.569
O 0.229 3.279 0.197
C -0.103 -1.650 -1.216
H 1.254 -1.337 1.408
H -0.130 3.683 -0.602
H 1.398 0.904 0.452
H 0.323 -2.536 -1.682
H -1.573 -1.720 0.390
C 0.619 0.220 0.124
H 1.934 -0.885 -1.110
S -0.845 2.261 0.760
SMILES: O=S(=O)(O)OC1CCCC1